**Conformers of CN[C@@]12CCO[C@@H]1C[C@H](F)[C@H]2N(C)CCO (calculated, gas phase, atoms numbered as in the SMILES, hydrogens last, machine-learned potential, ±0.4 kJ/mol)**

conformer,shape,energy above the lowest (kJ/mol)
1,C1-N2-C3-C4 -42°; C9-C11-N12-C13 -55°; C11-N12-C14-C15 -159°; N12-C14-C15-O16 51°; C14-C15-O16-H37 -49°; hydrogen bond O16-H···N12 2.27 Å,0.0
2,C1-N2-C3-C4 -49°; C9-C11-N12-C13 25°; C11-N12-C14-C15 -155°; N12-C14-C15-O16 52°; C14-C15-O16-H37 -35°; hydrogen bond O16-H···N12 2.19 Å,4.4
3,C1-N2-C3-C4 -170°; C9-C11-N12-C13 -174°; C11-N12-C14-C15 165°; N12-C14-C15-O16 -51°; C14-C15-O16-H37 38°; hydrogen bond O16-H···N12 2.20 Å,8.6
4,C1-N2-C3-C4 63°; C9-C11-N12-C13 48°; C11-N12-C14-C15 -84°; N12-C14-C15-O16 -59°; C14-C15-O16-H37 45°,12.1
5,C1-N2-C3-C4 -37°; C9-C11-N12-C13 -47°; C11-N12-C14-C15 80°; N12-C14-C15-O16 -64°; C14-C15-O16-H37 85°; hydrogen bond N2-H···N12 2.21 Å,15.6